Interaction energies (computed, gas phase, molecules kept rigid in the shapes that they have in contact, zero with the same shapes far apart, ±0.4 kJ/mol)

CC(C)CC=O and O=c1cc[nH]c(=O)[nH]1, O···H

distance (Å): energy (kJ/mol)
- 1.47: -21.2
- 1.67: -44.5
- 1.87: -49.6
- 2.07: -46.9
- 2.27: -41.5
- 2.57: -32.6
- 2.87: -25.1
- 3.37: -16.4
- 3.87: -11.0
- 4.87: -5.6
- 5.87: -3.2
- 7.87: -1.4

C#[N+][O-] and COC, H···O

- 1.53: -9.5
- 1.73: -23.8
- 1.93: -26.9
- 2.13: -25.3
- 2.33: -22.0
- 2.63: -16.9
- 2.93: -12.7
- 3.43: -8.2
- 3.93: -5.5
- 4.93: -2.8
- 5.93: -1.6
- 7.93: -0.7

N#C/C=C/Br and O=c1cccc[nH]1, Br···H

- 2.31: -10.9
- 2.51: -26.4
- 2.71: -29.8
- 2.91: -27.9
- 3.11: -24.3
- 3.41: -18.4
- 3.71: -13.5
- 4.21: -8.1
- 4.71: -5.0
- 5.71: -2.1
- 6.71: -0.9
- 8.71: -0.3